Isomers, computed (gas phase, 298.15 K)

C7H12N2O3 (±0.9 kJ/mol):

isomer: relative enthalpy (kJ/mol)
- CC/C=N/OC(=O)CNC(C)=O: 0.0
- CC/C=N\OC(=O)CNC(C)=O: 3.3

C12H26ClF3N4SSi (±1.3 kJ/mol):

- C[C@H](Cl)NN[C@H](NN)[Si@@](C)(CC(F)(F)F)[C@@H]1CCCCSC1: 0.0
- C[C@H](Cl)NN[C@H](NN)[Si@@](C)(CC(F)(F)F)[C@H]1CCCCSC1: 2.7
- C[C@H](Cl)NN[C@H](NN)[Si@](C)(CC(F)(F)F)[C@H]1CCCCSC1: 11.9
- C[C@H](Cl)NN[C@@H](NN)[Si@](C)(CC(F)(F)F)[C@H]1CCCCSC1: 15.9

C9H13N3OS2 (±3 kJ/mol):

- Sc1ncc(OCN2CCCSC2)cn1: 0.0
- C1C[C@H]2CC[C@H]2S[C@@H]1COc1nnsn1: 87.4
- CO[C@]12S[C@H](N(C)C)C[C@H]1c1nsnc12: 155.0
- CSc1cc(/C=N/O)c(NN)c(SC)c1: 166.1

C15H22N2OS (±1.2 kJ/mol):

- CCc1ccc(NC[C@H]2CC[C@@H](NC(C)=O)S2)cc1: 0.0
- CCc1ccc(NC[C@H]2CC[C@H](NC(C)=O)S2)cc1: 4.4

C5H11NO2 (±0.8 kJ/mol):

- C/N=C(\O)CCOC: 0.0
- C/N=C(/O)CCOC: 7.8

C9H16N2O (±0.9 kJ/mol):

- C=CC[C@H]1CCCN[C@H]1NC=O: 0.0
- C=CC[C@H]1CCCN[C@@H]1NC=O: 1.7

C5H7ClOS (±0.8 kJ/mol):

- O=C(/C=C/CS)CCl: 0.0
- O=C(/C=C\CS)CCl: 3.5

C11H9N3 (±1 kJ/mol):

- C(=N\c1ccccc1)/c1cncnc1: 0.0
- C(=N/c1ccccc1)/c1cncnc1: 19.7